Computed bond lengths and angles (gas phase, atoms numbered as in the SMILES, hydrogens last)

O/N=C(/Cc1ccccc1)CC1CCC1:

bond,length (Å)
O1-N2,1.411
N2=C3,1.279
C3-C4,1.502
C4-C5,1.510
C5:C6,1.392
C6:C7,1.392
C7:C8,1.389
C8:C9,1.392
C9:C10,1.389
C3-C11,1.499
C11-C12,1.521
C12-C13,1.544
C13-C14,1.545
C14-C15,1.544
C10:C5,1.396
C15-C12,1.547
O1-H16,0.959
C4-H17,1.092
C4-H18,1.090
C6-H19,1.083
C7-H20,1.081
C8-H21,1.081
C9-H22,1.081
C10-H23,1.083
C11-H24,1.090
C11-H25,1.092
C12-H26,1.091
C13-H27,1.088
C13-H28,1.091
C14-H29,1.087
C14-H30,1.089
C15-H31,1.092
C15-H32,1.088

angle,value (degrees)
O1-N2-C3,111.3
N2-C3-C4,115.7
N2-C3-C11,124.7
C4-C3-C11,119.5
C3-C4-C5,111.6
C4-C5-C6,121.3
C4-C5-C10,119.8
C6-C5-C10,118.9
C5-C6-C7,120.7
C6-C7-C8,120.0
C7-C8-C9,119.7
C8-C9-C10,120.1
C9-C10-C5,120.6
C3-C11-C12,111.5

CS(=O)(=O)C[C@@H](CN)CO:

bond,length (Å)
C1-S2,1.766
S2=O3,1.436
S2=O4,1.435
S2-C5,1.787
C5-C6,1.526
C6-C7,1.528
C7-N8,1.472
C6-C9,1.527
C9-O10,1.416
C1-H11,1.086
C1-H12,1.087
C1-H13,1.086
C5-H14,1.090
C5-H15,1.091
C6-H16,1.092
C7-H17,1.090
C7-H18,1.095
N8-H19,1.012
N8-H20,1.011
C9-H21,1.089
C9-H22,1.095
O10-H23,0.968

angle,value (degrees)
C1-S2-O3,108.4
C1-S2-O4,107.5
C1-S2-C5,104.9
O3-S2-O4,119.8
O3-S2-C5,108.3
O4-S2-C5,107.0
S2-C5-C6,115.1
C5-C6-C7,109.8
C5-C6-C9,113.2
C7-C6-C9,111.1
C6-C7-N8,111.5
C6-C9-O10,113.0